**Calculated enthalpies of isomers (gas phase, 298.15 K, machine-learned potential, ±1 kJ/mol)**

**C10H16O**

isomer: relative enthalpy (kJ/mol)
- C#C[C@@H]1CCC[C@H](C(C)C)O1: 0.0
- C#C[C@@H]1CCC[C@@H](C(C)C)O1: 11.9

**C8H11F2NOS**

- O=C[C@@H]1C[C@]2(C(F)F)NCC[C@@H]2S1: 0.0
- O=C[C@@H]1C[C@@]2(C(F)F)NCC[C@H]2S1: 5.3
- O=C[C@@H]1C[C@]2(C(F)F)NCC[C@H]2S1: 57.9
- O=C[C@@H]1C[C@@]2(C(F)F)NCC[C@@H]2S1: 68.6

**C6H8O**

- CC1=C[C@@H](C=O)C1: 0.0
- C#CCOCC=C: 136.6
- OC1=C[C@@H]1C1CC1: 183.9